# Bond lengths and angles (computed, gas phase, atoms numbered as in the SMILES, hydrogens last)

## C=C[C@@H](O)c1snnc1CNc1ccncn1

bond	length (Å)
C1=C2	1.330
C2-C3	1.510
C3-O4	1.404
C3-C5	1.514
C5:S6	1.692
S6:N7	1.676
N7:N8	1.289
N8:C9	1.366
C9-C10	1.503
C10-N11	1.450
N11-C12	1.360
C12:C13	1.407
C13:C14	1.371
C14:N15	1.348
N15:C16	1.320
C16:N17	1.342
C9:C5	1.375
N17:C12	1.336

angle	value (degrees)
C1-C2-C3	123.6
C2-C3-O4	113.5
C2-C3-C5	110.5
O4-C3-C5	111.5
C3-C5-S6	123.8
C3-C5-C9	129.3
S6-C5-C9	106.9
C5-S6-N7	93.9
S6-N7-N8	110.8
N7-N8-C9	114.4
N8-C9-C10	117.2
N8-C9-C5	114.1
C10-C9-C5	128.7
C9-C10-N11	112.5

## COc1ncc(Cc2ccccc2)cn1

bond	length (Å)
C1-O2	1.425
O2-C3	1.335
C3:N4	1.338
N4:C5	1.324
C5:C6	1.398
C6-C7	1.505
C7-C8	1.510
C8:C9	1.392
C9:C10	1.393
C10:C11	1.388
C11:C12	1.393
C12:C13	1.388
C6:C14	1.382
C14:N15	1.339
N15:C3	1.325
C13:C8	1.396

angle	value (degrees)
C1-O2-C3	116.4
O2-C3-N4	113.6
O2-C3-N15	119.1
N4-C3-N15	127.2
C3-N4-C5	115.4
N4-C5-C6	123.6
C5-C6-C7	122.1
C5-C6-C14	114.9
C7-C6-C14	123.0
C6-C7-C8	112.7
C7-C8-C9	121.0
C7-C8-C13	120.2
C9-C8-C13	118.8
C8-C9-C10	120.7

## CON1CC[C@@H](N(C)C)CC1=O

bond	length (Å)
C1-O2	1.424
O2-N3	1.397
N3-C4	1.451
C4-C5	1.516
C5-C6	1.522
C6-N7	1.463
N7-C8	1.457
N7-C9	1.456
C6-C10	1.526
C10-C11	1.516
C11=O12	1.213
C11-N3	1.378

angle	value (degrees)
C1-O2-N3	109.3
O2-N3-C4	110.4
O2-N3-C11	114.6
C4-N3-C11	122.6
N3-C4-C5	110.7
C4-C5-C6	110.6
C5-C6-N7	111.7
C5-C6-C10	107.9
N7-C6-C10	110.7
C6-N7-C8	111.5
C6-N7-C9	111.3
C8-N7-C9	108.5
C6-C10-C11	115.3
C10-C11-O12	121.9

## N#Cc1ccc([C@@H](Cc2ccncc2)N=O)cc1

bond	length (Å)
N1#C2	1.158
C2-C3	1.435
C3:C4	1.395
C4:C5	1.387
C5:C6	1.393
C6-C7	1.501
C7-C8	1.539
C8-C9	1.502
C9:C10	1.391
C10:C11	1.390
C11:N12	1.335
N12:C13	1.335
C13:C14	1.389
C7-N15	1.499
N15=O16	1.204
C6:C17	1.396
C17:C18	1.386
C18:C3	1.396
C14:C9	1.392

angle	value (degrees)
N1-C2-C3	180.0
C2-C3-C4	119.9
C2-C3-C18	119.9
C4-C3-C18	120.2
C3-C4-C5	119.6
C4-C5-C6	120.6
C5-C6-C7	119.8
C5-C6-C17	119.5
C7-C6-C17	120.7
C6-C7-C8	112.5
C6-C7-N15	109.0
C8-C7-N15	105.7
C7-C8-C9	110.6
C8-C9-C10	121.6

## O=Cc1c[nH]c(C=O)n1

bond	length (Å)
O1=C2	1.211
C2-C3	1.465
C3:C4	1.382
C4:N5	1.355
N5:C6	1.364
C6-C7	1.461
C7=O8	1.213
C6:N9	1.315
N9:C3	1.369

angle	value (degrees)
O1-C2-C3	123.4
C2-C3-C4	127.8
C2-C3-N9	121.7
C4-C3-N9	110.5
C3-C4-N5	105.3
C4-N5-C6	107.5
N5-C6-C7	121.8
N5-C6-N9	111.7
C7-C6-N9	126.5
C6-C7-O8	121.9
C6-N9-C3	105.0

## C#CCCOCOCC(N)=O

bond	length (Å)
C1#C2	1.205
C2-C3	1.460
C3-C4	1.518
C4-O5	1.419
O5-C6	1.393
C6-O7	1.402
O7-C8	1.417
C8-C9	1.514
C9-N10	1.349
C9=O11	1.216

angle	value (degrees)
C1-C2-C3	178.2
C2-C3-C4	111.2
C3-C4-O5	107.1
C4-O5-C6	112.9
O5-C6-O7	113.1
C6-O7-C8	112.6
O7-C8-C9	110.9
C8-C9-N10	115.5
C8-C9-O11	120.1
N10-C9-O11	124.4